**Tautomers (computed, gas phase, 298.15 K, from a machine-learned potential, ±0.4 kcal/mol)**

tautomer A,tautomer B,ΔH (A to B) (kcal/mol),ΔG (A to B) (kcal/mol)
N#CCC=NCC(=N)O,N#CCC=NCC(N)=O,-12.6,-12.9
N#CCC=NC=C(N)O,N#CCC=NCC(N)=O,-14.4,-14.9
OC(Br)=CCCl,O=C(Br)CCCl,-18.8,-18.6
C=C(S)c1cccs1,CC(=S)c1cccs1,-6.2,-6.2
C=C(O)CC=CC(C)C,CC(=O)CC=CC(C)C,-11.2,-12.0
CC(O)=CC=CC(C)C,CC(=O)CC=CC(C)C,-5.7,-6.0
C=C(O)C=CCC(C)C,CC(=O)CC=CC(C)C,-8.2,-9.0
CC(=O)C=CCC(C)C,CC(=O)CC=CC(C)C,2.3,2.0
OC=C1C=CC=C1,O=CC1C=CC=C1,0.1,-0.4
O=CC1=CC=CC1,O=CC1C=CC=C1,6.2,6.0
OCc1cn[nH]n1,OCc1cnn[nH]1,3.4,3.4
OCc1c[nH]nn1,OCc1cnn[nH]1,0.5,0.5